Enthalpies of isomers, calculated (gas phase, 298.15 K, ±1 kJ/mol):

C8H9F3N2OS

isomer: ΔH relative to the lowest isomer listed (kJ/mol)
CO[C@H]1Cc2nsnc2[C@@H](C(F)(F)F)C1: 5
CO[C@H]1Cc2nsnc2[C@H](C(F)(F)F)C1: 0

C2H4ClNS

S/C=N\CCl: 1
S/C=N/CCl: 0

C15H15N

C/C(=C\Cc1ccccc1)c1ccncc1: 0
C/C(=C/Cc1ccccc1)c1ccncc1: 0